**Conformers (calculated, isolated molecules, atoms numbered as in the SMILES, hydrogens last, machine-learned potential, ±0.1 kcal/mol)**

**C=C[C@@H]1O[C@@H]1COC**

conformer  shape                                                   relative energy (kcal/mol)
1          C1-C2-C3-O4 -6°; O4-C5-C6-O7 -167°; C5-C6-O7-C8 -177°   0.00
2          C1-C2-C3-O4 -7°; O4-C5-C6-O7 88°; C5-C6-O7-C8 -70°      0.19
3          C1-C2-C3-O4 -4°; O4-C5-C6-O7 -173°; C5-C6-O7-C8 76°     0.43
4          C1-C2-C3-O4 -5°; O4-C5-C6-O7 86°; C5-C6-O7-C8 -177°     0.60
5          C1-C2-C3-O4 123°; O4-C5-C6-O7 -164°; C5-C6-O7-C8 -179°  1.63

**C=C[C@@H]1O[C@H]1COC**

conformer  shape                                                 relative energy (kcal/mol)
1          C1-C2-C3-O4 -141°; O4-C5-C6-O7 -88°; C5-C6-O7-C8 68°  0.00
2          C1-C2-C3-O4 -142°; O4-C5-C6-O7 48°; C5-C6-O7-C8 -90°  0.57
3          C1-C2-C3-O4 0°; O4-C5-C6-O7 164°; C5-C6-O7-C8 176°    0.89
4          C1-C2-C3-O4 0°; O4-C5-C6-O7 48°; C5-C6-O7-C8 -90°     1.01
5          C1-C2-C3-O4 111°; O4-C5-C6-O7 167°; C5-C6-O7-C8 179°  2.60

**C=C[C@@H]1O[C@@H]1Cl**

conformer  shape              relative energy (kcal/mol)
1          C1-C2-C3-O4 -140°  0.00
2          C1-C2-C3-O4 1°     0.99

**C=C[C@@H]1O[C@H]1Cl**

conformer  shape             relative energy (kcal/mol)
1          C1-C2-C3-O4 1°    0.00
2          C1-C2-C3-O4 153°  2.65

**C=C[C@@H]1O[C@@H]1N**

conformer  shape                                relative energy (kcal/mol)
1          C1-C2-C3-O4 -3°; O4-C5-N6-H12 -44°   0.00
2          C1-C2-C3-O4 128°; O4-C5-N6-H12 -42°  1.96

**C=C[C@@H]1O[C@H]1N**

conformer  shape                                relative energy (kcal/mol)
1          C1-C2-C3-O4 0°; O4-C5-N6-H12 40°     0.00
2          C1-C2-C3-O4 151°; O4-C5-N6-H12 -82°  2.64